Isomers (computed, isolated molecules, 298.15 K):

C7H12N2O (±0.5 kcal/mol)

isomer	enthalpy above the lowest of these (kcal/mol)
N#CN1CCC(CO)CC1	0.0
C=CN1CCN(C=O)CC1	0.3
COC1CCN(C#N)CC1	8.5
C#CN1CCN(CO)CC1	45.1
C#C[C@@H]1CN(CN)CCO1	45.6
C#CN1CCN(OC)CC1	81.0

C7H12N2O (±0.2 kcal/mol)

isomer	enthalpy above the lowest of these (kcal/mol)
CC(C)/C(CCC#N)=N/O	0.0
CC(C)/C(CCC#N)=N\O	0.5

C6H13NO3 (±0.5 kcal/mol)

isomer	enthalpy above the lowest of these (kcal/mol)
CC(C)[C@@](N)(O)CC(=O)O	0.0
CC(C)CC(O)(O)C(N)=O	1.4
CC(=O)O[C@@H](N)CCCO	13.1
CC(C)COC(=O)[C@@H](N)O	15.0
CCCOC(=O)OCCN	17.8
CC(=O)OCC[C@@H](N)CO	18.7
CCCOC(=O)[C@@H](N)CO	19.4
CCCNC(=O)OCOC	19.9
CN(CCCO)C(=O)CO	23.1
COC(CNC(C)=O)OC	30.8
COCN(C=O)CCCO	34.3
COCC(=O)OCN(C)C	43.3

C12H14O3 (±0.2 kcal/mol)

isomer	enthalpy above the lowest of these (kcal/mol)
O=C(O)CCO/C=C/Cc1ccccc1	0.0
O=C(O)CCO/C=C\Cc1ccccc1	0.3

C8H15NO2 (±0.2 kcal/mol)

isomer	enthalpy above the lowest of these (kcal/mol)
COC(=O)[C@@H]1C[N@@]1C(C)(C)C	0.0
COC(=O)[C@@H]1C[N@]1C(C)(C)C	0.0

C11H9NO2 (±0.6 kcal/mol)

isomer	enthalpy above the lowest of these (kcal/mol)
CC(=O)Oc1ccc2cccnc2c1	0.0
C=Cc1c[nH]c2cc(C(=O)O)ccc12	0.0
N#CC(=O)CCC(=O)c1ccccc1	23.2

C9H15N3O4 (±0.3 kcal/mol)

isomer	enthalpy above the lowest of these (kcal/mol)
CC(=O)N1C[C@@H](C(=O)O)C[C@@]2(N)NCO[C@@H]12	0.0
CC(=O)N1C[C@@H](C(=O)O)C[C@]2(N)NCO[C@H]12	2.1
CC(=O)N1C[C@@H](C(=O)O)C[C@@]2(N)NCO[C@H]12	9.8
CC(=O)N1C[C@@H](C(=O)O)C[C@]2(N)NCO[C@@H]12	10.8

C17H17N3O3 (±0.3 kcal/mol)

isomer	enthalpy above the lowest of these (kcal/mol)
CNc1cc(C(=O)O)cc(N/C=C\c2cccnc2)c1C(C)=O	0.0
CNc1cc(C(=O)O)cc(N/C=C/c2cccnc2)c1C(C)=O	0.1